Calculated interaction energies (isolated molecules, molecules kept rigid in the shapes that they have in contact, zero with the same shapes far apart, ±0.1 kcal/mol):

[SH-] and C#C, S···H

distance (Å)	energy (kcal/mol)
2.02	-7.0
2.22	-9.5
2.42	-10.1
2.62	-9.8
2.82	-9.0
3.12	-7.6
3.42	-6.3
3.92	-4.5
4.42	-3.3
5.42	-1.7
6.42	-1.0
8.42	-0.5

CCC=C=C[SiH3] and COC, Si···O

distance (Å)	energy (kcal/mol)
2.73	-2.7
2.93	-4.1
3.13	-4.5
3.33	-4.3
3.53	-3.9
3.83	-3.3
4.13	-2.8
4.63	-2.1
5.13	-1.7
6.13	-0.9
7.13	-0.5
9.13	-0.1

ClCC1=CC1 and ClC(Cl)Cl, Cl···Cl

distance (Å)	energy (kcal/mol)
3.48	-2.4
3.68	-3.7
3.88	-4.0
4.08	-3.8
4.28	-3.4
4.58	-2.7
4.88	-2.1
5.38	-1.3
5.88	-0.8
6.88	-0.3
7.88	-0.1
9.88	0.0

CCC(Cl)Cl and C1CCOC1, Cl···C

distance (Å)	energy (kcal/mol)
3.36	-3.4
3.56	-5.5
3.76	-6.0
3.96	-5.7
4.16	-5.1
4.46	-4.0
4.76	-3.0
5.26	-1.8
5.76	-1.1
6.76	-0.5
7.76	-0.3
9.76	-0.1

CC[C@@H](O)C#N and Nc1ccccc1, H···N

distance (Å)	energy (kcal/mol)
1.52	-5.6
1.72	-11.2
1.92	-12.4
2.12	-11.7
2.32	-10.3
2.62	-8.0
2.92	-6.0
3.42	-3.7
3.92	-2.3
4.92	-0.9
5.92	-0.4
7.92	-0.1

C1COC1 and COC, C···O

distance (Å)	energy (kcal/mol)
2.87	-1.9
3.07	-3.8
3.27	-4.2
3.47	-4.0
3.67	-3.5
3.97	-2.7
4.27	-2.0
4.77	-1.2
5.27	-0.8
6.27	-0.3
7.27	-0.2
9.27	-0.1